# Tautomers (computed, isolated molecules, 298.15 K, from a machine-learned potential, ±1.9 kJ/mol)

tautomer A: tautomer B, ΔH (A to B) (kJ/mol), ΔG (A to B) (kJ/mol), B at equilibrium (%)
- C=C(O)c1ncccc1Cl: CC(=O)c1ncccc1Cl, -29, -33, >99